Computed vibrations (gas phase, harmonic)

**C#CCCSCC1CCC1, C9H14S**

Harmonic vibrations (cm^-1): 26, 56, 66, 120, 132, 157, 188, 251, 325, 336, 375, 412, 466, 620, 647, 654, 726, 746, 769, 789, 800, 856, 910, 938, 955, 965, 982, 999, 1043, 1047, 1106, 1137, 1182, 1201, 1214, 1246, 1256, 1263, 1269, 1272, 1288, 1308, 1313, 1356, 1388, 1472, 1475, 1482, 1487, 1491, 1517, 2174, 3038, 3046, 3051, 3054, 3060, 3066, 3069, 3089, 3092, 3114, 3119, 3121, 3134, 3463
Zero-point energy: 543 kJ/mol
Entropy at 298.15 K (vibrations below 60 cm^-1 counted as 60): 447.1 J/(mol K)
Rotational constants (GHz): 1.727, 0.566, 0.482

**C#CCCSCCC, C7H12S**

Harmonic vibrations (cm^-1): 22, 53, 69, 135, 165, 207, 244, 259, 326, 337, 389, 465, 647, 654, 727, 736, 753, 788, 856, 920, 956, 992, 1046, 1060, 1088, 1118, 1182, 1245, 1258, 1278, 1312, 1329, 1355, 1375, 1416, 1474, 1476, 1487, 1500, 1507, 1515, 2174, 3037, 3039, 3046, 3052, 3068, 3077, 3093, 3096, 3114, 3121, 3124, 3462
Zero-point energy: 450 kJ/mol
Entropy at 298.15 K (vibrations below 60 cm^-1 counted as 60): 424.5 J/(mol K)
Rotational constants (GHz): 2.466, 0.805, 0.652

**C#CCCSCCF, C6H9FS**

Harmonic vibrations (cm^-1): 42, 60, 101, 121, 148, 218, 265, 322, 341, 396, 466, 648, 655, 734, 746, 783, 797, 953, 977, 1042, 1045, 1060, 1087, 1182, 1229, 1244, 1272, 1310, 1322, 1357, 1416, 1467, 1480, 1486, 1522, 2175, 3055, 3066, 3069, 3074, 3096, 3116, 3126, 3139, 3464
Zero-point energy: 357 kJ/mol
Entropy at 298.15 K (vibrations below 60 cm^-1 counted as 60): 414.2 J/(mol K)
Rotational constants (GHz): 2.741, 0.719, 0.609

**C#CCCSCOC(F)(F)F, C6H7F3OS**

Harmonic vibrations (cm^-1): 15, 30, 67, 68, 127, 136, 173, 255, 276, 331, 362, 437, 441, 465, 604, 624, 648, 658, 674, 742, 768, 829, 883, 926, 955, 1022, 1045, 1050, 1184, 1192, 1253, 1258, 1275, 1302, 1319, 1363, 1388, 1465, 1490, 1490, 2176, 3058, 3067, 3070, 3106, 3127, 3137, 3464
Zero-point energy: 328 kJ/mol
Entropy at 298.15 K (vibrations below 60 cm^-1 counted as 60): 461.2 J/(mol K)
Rotational constants (GHz): 1.366, 0.490, 0.396

**C#CCCSCSC, C6H10S2**

Harmonic vibrations (cm^-1): 29, 52, 70, 129, 150, 169, 189, 273, 321, 329, 358, 464, 647, 653, 670, 722, 737, 763, 783, 826, 955, 979, 984, 1007, 1047, 1171, 1189, 1227, 1261, 1318, 1353, 1356, 1436, 1469, 1472, 1484, 1494, 2175, 3045, 3052, 3061, 3065, 3094, 3122, 3125, 3136, 3152, 3464
Zero-point energy: 377 kJ/mol
Entropy at 298.15 K (vibrations below 60 cm^-1 counted as 60): 433.2 J/(mol K)
Rotational constants (GHz): 2.558, 0.660, 0.584

**C#CCCSCc1ccc(OC)cc1, C12H14OS**

Harmonic vibrations (cm^-1): 24, 41, 61, 76, 101, 129, 145, 174, 224, 254, 270, 311, 341, 347, 376, 423, 446, 467, 522, 556, 640, 645, 648, 689, 729, 747, 762, 784, 825, 845, 849, 888, 948, 951, 978, 1001, 1031, 1043, 1082, 1124, 1163, 1183, 1190, 1195, 1214, 1232, 1251, 1274, 1290, 1314, 1337, 1353, 1357, 1453, 1464, 1473, 1480, 1482, 1507, 1518, 1554, 1630, 1663, 2171, 3022, 3052, 3056, 3065, 3090, 3102, 3108, 3122, 3160, 3171, 3178, 3206, 3221, 3464
Zero-point energy: 600 kJ/mol
Entropy at 298.15 K (vibrations below 60 cm^-1 counted as 60): 506.9 J/(mol K)
Rotational constants (GHz): 0.791, 0.413, 0.307